Conformers, calculated (isolated molecules, atoms numbered as in the SMILES, hydrogens last, ±0.1 kcal/mol):

C=CCS/C=C/C(=O)O

| conformer | shape | ΔE (kcal/mol) |
| --- | --- | --- |
| 1 | C1-C2-C3-S4 -117°; C2-C3-S4-C5 63°; C3-S4-C5-C6 176°; C5-C6-C7-O8 1°; C6-C7-O9-H17 180° | 0.00 |
| 2 | C1-C2-C3-S4 117°; C2-C3-S4-C5 -62°; C3-S4-C5-C6 -175°; C5-C6-C7-O8 180°; C6-C7-O9-H17 180° | 0.52 |
| 3 | C1-C2-C3-S4 1°; C2-C3-S4-C5 71°; C3-S4-C5-C6 -179°; C5-C6-C7-O8 0°; C6-C7-O9-H17 180° | 1.23 |
| 4 | C1-C2-C3-S4 118°; C2-C3-S4-C5 75°; C3-S4-C5-C6 -172°; C5-C6-C7-O8 -1°; C6-C7-O9-H17 180° | 1.30 |
| 5 | C1-C2-C3-S4 114°; C2-C3-S4-C5 164°; C3-S4-C5-C6 178°; C5-C6-C7-O8 1°; C6-C7-O9-H17 -180° | 1.53 |

17
C=CCS/C=C/C(=O)O conformer 1, 0.00 kcal/mol
C 1.210 2.325 -0.890
C 0.070 1.937 -1.458
C -1.215 1.817 -0.714
S -1.838 0.108 -0.670
C -0.568 -0.656 0.220
C -0.582 -1.940 0.602
C 0.570 -2.468 1.343
O 1.552 -1.848 1.671
O 0.411 -3.778 1.636
H 1.253 2.590 0.158
H 2.127 2.391 -1.458
H 0.048 1.663 -2.506
H -1.123 2.188 0.306
H -2.015 2.369 -1.207
H 0.297 -0.048 0.462
H -1.401 -2.611 0.388
H 1.206 -4.040 2.116

17
C=CCS/C=C/C(=O)O conformer 2, 0.52 kcal/mol
C -2.274 1.321 0.375
C -1.606 0.875 1.437
C -1.354 -0.570 1.698
S 0.419 -0.980 1.703
C 0.835 -0.565 0.074
C 2.044 -0.789 -0.461
C 2.376 -0.413 -1.837
O 3.454 -0.595 -2.350
O 1.352 0.168 -2.508
H -2.690 0.636 -0.354
H -2.429 2.377 0.211
H -1.186 1.573 2.151
H -1.864 -1.202 0.972
H -1.685 -0.859 2.695
H 0.062 -0.082 -0.511
H 2.846 -1.259 0.089
H 1.701 0.364 -3.386

17
C=CCS/C=C/C(=O)O conformer 3, 1.23 kcal/mol
C -1.555 1.760 1.021
C -2.118 0.607 1.370
C -2.156 -0.653 0.557
S -1.332 -0.600 -1.047
C 0.321 -0.547 -0.537
C 1.363 -0.477 -1.376
C 2.722 -0.451 -0.820
O 3.014 -0.478 0.351
O 3.653 -0.389 -1.797
H -1.588 2.609 1.687
H -1.055 1.885 0.071
H -2.606 0.525 2.336
H -1.742 -1.487 1.126
H -3.189 -0.919 0.327
H 0.508 -0.572 0.531
H 1.252 -0.440 -2.450
H 4.507 -0.374 -1.348

17
C=CCS/C=C/C(=O)O conformer 4, 1.30 kcal/mol
C 0.052 -3.579 0.108
C -0.027 -2.272 0.355
C 1.123 -1.456 0.840
S 1.604 -0.150 -0.328
C 0.316 0.973 -0.066
C 0.110 2.076 -0.800
C -1.004 2.962 -0.440
O -1.785 2.793 0.465
O -1.071 4.032 -1.261
H 0.977 -4.121 0.253
H -0.803 -4.136 -0.245
H -0.962 -1.747 0.196
H 0.910 -0.975 1.795
H 2.012 -2.073 0.964
H -0.351 0.776 0.766
H 0.724 2.344 -1.647
H -1.825 4.552 -0.957

C=CCS/C=C\C(=O)O

| conformer | shape | ΔE (kcal/mol) |
| --- | --- | --- |
| 1 | C1-C2-C3-S4 -118°; C2-C3-S4-C5 63°; C3-S4-C5-C6 179°; C5-C6-C7-O8 0°; C6-C7-O9-H17 -180° | 0.00 |
| 2 | C1-C2-C3-S4 117°; C2-C3-S4-C5 77°; C3-S4-C5-C6 -177°; C5-C6-C7-O8 -1°; C6-C7-O9-H17 180° | 1.57 |
| 3 | C1-C2-C3-S4 -112°; C2-C3-S4-C5 -168°; C3-S4-C5-C6 -179°; C5-C6-C7-O8 0°; C6-C7-O9-H17 180° | 1.66 |
| 4 | C1-C2-C3-S4 -119°; C2-C3-S4-C5 64°; C3-S4-C5-C6 179°; C5-C6-C7-O8 -180°; C6-C7-O9-H17 180° | 1.79 |

17
C=CCS/C=C\C(=O)O conformer 1, 0.00 kcal/mol
C 0.402 0.094 3.034
C 0.218 1.079 2.155
C -1.010 1.221 1.325
S -0.673 1.106 -0.464
C -0.094 -0.522 -0.511
C 0.295 -1.200 -1.605
C 0.271 -0.590 -2.930
O -0.084 0.542 -3.168
O 0.698 -1.435 -3.894
H 1.312 0.014 3.609
H -0.364 -0.652 3.205
H 0.997 1.815 1.992
H -1.764 0.484 1.600
H -1.450 2.213 1.436
H -0.041 -1.012 0.454
H 0.640 -2.218 -1.516
H 0.645 -0.941 -4.721

17
C=CCS/C=C\C(=O)O conformer 2, 1.57 kcal/mol
C 0.394 0.912 -3.403
C -0.073 0.267 -2.335
C 0.711 -0.747 -1.570
S 1.035 -0.239 0.149
C -0.527 -0.570 0.812
C -0.926 -0.338 2.076
C -0.028 0.255 3.060
O 1.124 0.559 2.852
O -0.621 0.435 4.260
H 1.390 0.723 -3.782
H -0.205 1.646 -3.920
H -1.071 0.485 -1.971
H 1.694 -0.888 -2.016
H 0.211 -1.716 -1.547
H -1.232 -1.016 0.121
H -1.928 -0.594 2.383
H 0.051 0.826 4.831

17
C=CCS/C=C\C(=O)O conformer 3, 1.66 kcal/mol
C 0.801 3.490 1.156
C 0.264 2.320 1.498
C 0.810 1.003 1.055
S -0.387 0.235 -0.088
C 0.303 -1.349 -0.148
C -0.145 -2.391 -0.873
C -1.325 -2.273 -1.721
O -1.993 -1.272 -1.845
O -1.612 -3.422 -2.371
H 0.376 4.423 1.495
H 1.682 3.540 0.530
H -0.626 2.292 2.115
H 1.765 1.133 0.549
H 0.938 0.335 1.907
H 1.182 -1.487 0.469
H 0.368 -3.339 -0.834
H -2.402 -3.240 -2.894

17
C=CCS/C=C\C(=O)O conformer 4, 1.79 kcal/mol
C -2.638 0.659 1.351
C -2.289 -0.275 0.467
C -1.267 -1.323 0.744
S 0.152 -1.245 -0.395
C 0.760 0.318 0.045
C 1.841 0.964 -0.428
C 2.773 0.488 -1.451
O 3.734 1.107 -1.840
O 2.455 -0.733 -1.939
H -2.196 0.687 2.339
H -3.377 1.410 1.115
H -2.735 -0.285 -0.520
H -0.911 -1.269 1.771
H -1.669 -2.323 0.575
H 0.162 0.820 0.796
H 2.077 1.940 -0.034
H 3.129 -0.940 -2.598

C=C[C@@]12CNCN[C@@H]1CCN[C@@H]2C(=O)O[C@@H](N)[C@H]1CC[C@H]1O

| conformer | shape | ΔE (kcal/mol) |
| --- | --- | --- |
| 1 | C1-C2-C3-C4 147°; N11-C12-C13-O14 121°; C12-C13-O15-C16 176°; C13-O15-C16-N17 71°; O15-C16-N17-H40 -61°; C2 on C3 axial; C12 on C3 equatorial; C9 on C8 axial; C2 on C3 equatorial; C4 on C3 axial; N7 on C8 equatorial; C13 on C12 equatorial | 0.00 |
| 2 | C1-C2-C3-C4 140°; N11-C12-C13-O14 115°; C12-C13-O15-C16 168°; C13-O15-C16-N17 166°; O15-C16-N17-H40 -62°; C2 on C3 axial; C12 on C3 equatorial; C9 on C8 axial; C2 on C3 equatorial; C4 on C3 axial; N7 on C8 equatorial; C13 on C12 equatorial | 1.77 |
| 3 | C1-C2-C3-C4 -169°; N11-C12-C13-O14 20°; C12-C13-O15-C16 -176°; C13-O15-C16-N17 151°; O15-C16-N17-H40 -68°; C2 on C3 axial; C12 on C3 equatorial; C9 on C8 axial; C2 on C3 equatorial; C4 on C3 axial; N7 on C8 equatorial; C13 on C12 equatorial; hydrogen bond N17-H···O22 2.23 Å | 2.34 |
| 4 | C1-C2-C3-C4 -6°; N11-C12-C13-O14 -56°; C12-C13-O15-C16 -178°; C13-O15-C16-N17 70°; O15-C16-N17-H40 -60°; C2 on C3 axial; C12 on C3 equatorial; C9 on C8 axial; C2 on C3 equatorial; C4 on C3 axial; N7 on C8 equatorial; C13 on C12 equatorial | 3.48 |
| 5 | C1-C2-C3-C4 -7°; N11-C12-C13-O14 140°; C12-C13-O15-C16 -176°; C13-O15-C16-N17 137°; O15-C16-N17-H40 81°; C2 on C3 axial; C12 on C3 equatorial; C9 on C8 axial; C2 on C3 equatorial; C4 on C3 axial; N7 on C8 equatorial; C13 on C12 equatorial | 5.22 |

C=C[C@@]12CNCN[C@@H]1CCN[C@@H]2C(=O)O[C@H](N)[C@H]1CC[C@@H]1O

| conformer | shape | ΔE (kcal/mol) |
| --- | --- | --- |
| 1 | C1-C2-C3-C4 27°; N11-C12-C13-O14 -130°; C12-C13-O15-C16 -165°; C13-O15-C16-N17 -140°; O15-C16-N17-H40 114°; C2 on C3 axial; C12 on C3 equatorial; C9 on C8 axial; C2 on C3 equatorial; C4 on C3 axial; N7 on C8 equatorial; C13 on C12 equatorial; hydrogen bond O22-H···N11 2.01 Å | 0.00 |
| 2 | C1-C2-C3-C4 -7°; N11-C12-C13-O14 139°; C12-C13-O15-C16 -178°; C13-O15-C16-N17 -71°; O15-C16-N17-H40 -163°; C2 on C3 axial; C12 on C3 equatorial; C9 on C8 axial; C2 on C3 equatorial; C4 on C3 axial; N7 on C8 equatorial; C13 on C12 equatorial | 0.63 |
| 3 | C1-C2-C3-C4 39°; N11-C12-C13-O14 128°; C12-C13-O15-C16 174°; C13-O15-C16-N17 67°; O15-C16-N17-H40 151°; C2 on C3 axial; C12 on C3 equatorial; C9 on C8 axial; C2 on C3 equatorial; C4 on C3 axial; N7 on C8 equatorial; C13 on C12 equatorial; hydrogen bond N11-H···O22 2.28 Å | 1.85 |
| 4 | C1-C2-C3-C4 135°; N11-C12-C13-O14 -60°; C12-C13-O15-C16 -180°; C13-O15-C16-N17 -69°; O15-C16-N17-H40 -57°; hydrogen bond N7-H···O14 2.11 Å | 3.74 |
| 5 | C1-C2-C3-C4 -151°; N11-C12-C13-O14 -131°; C12-C13-O15-C16 -179°; C13-O15-C16-N17 -144°; O15-C16-N17-H40 54° | 4.51 |